Binding of pairs of molecules (computed, gas phase, best geometry found, against the relaxed molecules far apart, from a machine-learned potential, ±0.004 eV)

pair: energy gained on contact (eV), closest contact
S[C@@H]1C=CCC1 with CBr: 0.146, S···H 2.91 Å
C=C[C@@H]1C[C@@H]1N with C1CO1: 0.174, H···O 2.12 Å
FC=C=CCF with N#Cc1ccccc1: 0.218, H···N 2.56 Å
NC(=O)NS with Fc1ccccc1: 0.233, H···F 2.07 Å
NCCBS with OC=O: 0.537, N···H 1.71 Å
[NH4+] with C1CCOC1: 1.208, H···O 1.50 Å